## Tautomeric equilibria (calculated, isolated molecules, 298.15 K, machine-learned potential, ±0.4 kcal/mol)

tautomer A,tautomer B,ΔH (A to B) (kcal/mol),ΔG (A to B) (kcal/mol),B at equilibrium (%)
C=C(O)C=CCSC,CSCC=CC(C)=O,-12.0,-12.4,>99